## Computed enthalpies of homolysis of CC(C)COCC(C)(C)C (isolated molecules, 298.15 K, from a machine-learned potential, ±0.5 kcal/mol)

| bond | radicals formed | enthalpy of homolysis (kcal/mol) |
| --- | --- | --- |
| C-C | [CH3] + C[CH]COCC(C)(C)C | 89.4 |
| C-C | C[CH]C + [CH2]OCC(C)(C)C | 85.6 |
| C-O | [CH2]C(C)C + CC(C)(C)C[O] | 86.0 |
| C-O | CC(C)C[O] + [CH2]C(C)(C)C | 87.1 |
| C-C | [CH2]OCC(C)C + C[C](C)C | 84.8 |
| C-C | C[C](C)COCC(C)C + [CH3] | 88.8 |
| C-H | [CH2]C(C)COCC(C)(C)C + [H] | 102.0 |
| C-H | C[C](C)COCC(C)(C)C + [H] | 97.6 |
| C-H | CC(C)[CH]OCC(C)(C)C + [H] | 95.6 |
| C-H | CC(C)CO[CH]C(C)(C)C + [H] | 95.9 |
| C-H | [CH2]C(C)(C)COCC(C)C + [H] | 102.4 |